# Bond lengths and angles, calculated (gas phase, atoms numbered as in the SMILES, hydrogens last)

## C[C@H]1CCC[C@H]1[C@@H](C)c1cnn[nH]1

{"bond": "C1-C2", "length_angstrom": 1.525}
{"bond": "C2-C3", "length_angstrom": 1.531}
{"bond": "C3-C4", "length_angstrom": 1.541}
{"bond": "C4-C5", "length_angstrom": 1.545}
{"bond": "C5-C6", "length_angstrom": 1.537}
{"bond": "C6-C7", "length_angstrom": 1.531}
{"bond": "C7-C8", "length_angstrom": 1.529}
{"bond": "C7-C9", "length_angstrom": 1.495}
{"bond": "C9:C10", "length_angstrom": 1.372}
{"bond": "C10:N11", "length_angstrom": 1.363}
{"bond": "N11:N12", "length_angstrom": 1.299}
{"bond": "N12:N13", "length_angstrom": 1.346}
{"bond": "C6-C2", "length_angstrom": 1.538}
{"bond": "N13:C9", "length_angstrom": 1.354}

{"angle": "C1-C2-C3", "value_degrees": 111.4}
{"angle": "C1-C2-C6", "value_degrees": 113.2}
{"angle": "C3-C2-C6", "value_degrees": 101.2}
{"angle": "C2-C3-C4", "value_degrees": 104.8}
{"angle": "C3-C4-C5", "value_degrees": 105.5}
{"angle": "C4-C5-C6", "value_degrees": 105.6}
{"angle": "C5-C6-C7", "value_degrees": 114.0}
{"angle": "C5-C6-C2", "value_degrees": 103.8}
{"angle": "C7-C6-C2", "value_degrees": 116.2}
{"angle": "C6-C7-C8", "value_degrees": 111.9}
{"angle": "C6-C7-C9", "value_degrees": 110.7}
{"angle": "C8-C7-C9", "value_degrees": 111.0}
{"angle": "C7-C9-C10", "value_degrees": 133.2}
{"angle": "C7-C9-N13", "value_degrees": 124.0}

## C[C@H]1CCC[C@@H]1[C@H](C)c1cnn[nH]1

{"bond": "C1-C2", "length_angstrom": 1.518}
{"bond": "C2-C3", "length_angstrom": 1.527}
{"bond": "C3-C4", "length_angstrom": 1.536}
{"bond": "C4-C5", "length_angstrom": 1.548}
{"bond": "C5-C6", "length_angstrom": 1.536}
{"bond": "C6-C7", "length_angstrom": 1.538}
{"bond": "C7-C8", "length_angstrom": 1.527}
{"bond": "C7-C9", "length_angstrom": 1.496}
{"bond": "C9:C10", "length_angstrom": 1.375}
{"bond": "C10:N11", "length_angstrom": 1.363}
{"bond": "N11:N12", "length_angstrom": 1.300}
{"bond": "N12:N13", "length_angstrom": 1.343}
{"bond": "C6-C2", "length_angstrom": 1.532}
{"bond": "N13:C9", "length_angstrom": 1.354}

{"angle": "C1-C2-C3", "value_degrees": 114.0}
{"angle": "C1-C2-C6", "value_degrees": 114.7}
{"angle": "C3-C2-C6", "value_degrees": 101.8}
{"angle": "C2-C3-C4", "value_degrees": 104.3}
{"angle": "C3-C4-C5", "value_degrees": 105.5}
{"angle": "C4-C5-C6", "value_degrees": 105.6}
{"angle": "C5-C6-C7", "value_degrees": 115.1}
{"angle": "C5-C6-C2", "value_degrees": 103.7}
{"angle": "C7-C6-C2", "value_degrees": 116.1}
{"angle": "C6-C7-C8", "value_degrees": 110.9}
{"angle": "C6-C7-C9", "value_degrees": 112.8}
{"angle": "C8-C7-C9", "value_degrees": 110.5}
{"angle": "C7-C9-C10", "value_degrees": 133.8}
{"angle": "C7-C9-N13", "value_degrees": 123.6}

## C[C@H]1CCC[C@H]1[C@@H](O)[C@@]12CCN[C@@H]1CO2

{"bond": "C1-C2", "length_angstrom": 1.525}
{"bond": "C2-C3", "length_angstrom": 1.529}
{"bond": "C3-C4", "length_angstrom": 1.536}
{"bond": "C4-C5", "length_angstrom": 1.547}
{"bond": "C5-C6", "length_angstrom": 1.543}
{"bond": "C6-C7", "length_angstrom": 1.526}
{"bond": "C7-O8", "length_angstrom": 1.424}
{"bond": "C7-C9", "length_angstrom": 1.517}
{"bond": "C9-C10", "length_angstrom": 1.518}
{"bond": "C10-C11", "length_angstrom": 1.536}
{"bond": "C11-N12", "length_angstrom": 1.470}
{"bond": "N12-C13", "length_angstrom": 1.452}
{"bond": "C13-C14", "length_angstrom": 1.529}
{"bond": "C14-O15", "length_angstrom": 1.451}
{"bond": "C6-C2", "length_angstrom": 1.540}
{"bond": "C13-C9", "length_angstrom": 1.557}
{"bond": "O15-C9", "length_angstrom": 1.459}

{"angle": "C1-C2-C3", "value_degrees": 111.6}
{"angle": "C1-C2-C6", "value_degrees": 112.9}
{"angle": "C3-C2-C6", "value_degrees": 101.4}
{"angle": "C2-C3-C4", "value_degrees": 104.4}
{"angle": "C3-C4-C5", "value_degrees": 105.3}
{"angle": "C4-C5-C6", "value_degrees": 105.9}
{"angle": "C5-C6-C7", "value_degrees": 115.5}
{"angle": "C5-C6-C2", "value_degrees": 103.7}
{"angle": "C7-C6-C2", "value_degrees": 114.1}
{"angle": "C6-C7-O8", "value_degrees": 110.5}
{"angle": "C6-C7-C9", "value_degrees": 114.1}
{"angle": "O8-C7-C9", "value_degrees": 108.0}
{"angle": "C7-C9-C10", "value_degrees": 118.8}
{"angle": "C7-C9-C13", "value_degrees": 117.8}